Geometry and vibrations of Cc1ccnc(N(C)c2ccc(Br)nc2)c1, C12H12BrN3 (calculated, gas phase, Å, at the energy minimum)

Frequencies (harmonic, cm-1): 34, 36, 50, 65, 90, 133, 165, 180, 219, 220, 258, 267, 339, 365, 395, 423, 448, 455, 488, 523, 576, 613, 633, 680, 751, 760, 767, 822, 841, 853, 880, 948, 950, 986, 988, 998, 1023, 1036, 1064, 1109, 1122, 1126, 1147, 1150, 1163, 1224, 1254, 1292, 1300, 1303, 1341, 1384, 1402, 1418, 1443, 1472, 1489, 1492, 1494, 1504, 1513, 1532, 1596, 1609, 1629, 1659, 3032, 3043, 3110, 3120, 3133, 3163, 3172, 3179, 3193, 3195, 3199, 3222
Zero-point energy: 137.6 kcal/mol
Entropy at 298.15 K (vibrations below 60 cm^-1 counted as 60): 520.8 J/(mol K)
Rotational constants (GHz): 0.963, 0.167, 0.149

28
C12H12BrN3
C -0.846 1.619 3.201
C 0.153 0.782 2.459
C 1.182 0.120 3.142
C 2.083 -0.628 2.412
N 2.027 -0.788 1.082
C 1.044 -0.167 0.434
N 1.031 -0.305 -0.947
C 2.095 -1.091 -1.562
C -0.185 -0.212 -1.658
C -1.363 -0.820 -1.219
C -2.511 -0.703 -1.984
C -2.421 0.010 -3.176
Br -3.973 0.190 -4.245
N -1.323 0.584 -3.624
C -0.227 0.479 -2.866
C 0.091 0.639 1.087
H -1.481 0.990 3.824
H -0.344 2.329 3.857
H -1.484 2.173 2.515
H 1.280 0.200 4.215
H 2.898 -1.140 2.907
H 3.060 -0.729 -1.223
H 2.017 -2.148 -1.299
H 2.020 -0.981 -2.640
H -1.374 -1.372 -0.290
H -3.442 -1.157 -1.683
H 0.664 0.968 -3.238
H -0.669 1.157 0.519